Reaction enthalpies from bond strengths, calculated (isolated molecules, 298.15 K, bond dissociation enthalpies in kcal/mol, ±0.6 kcal/mol)

CN(C)C(N)C(=O)OCC(=O)O + hydrogen, [H][H] → water, O + CN(C)C(N)C(=O)OCC=O
Broken: O-C in CN(C)C(N)C(=O)OCC(=O)O 109.5, H-H in hydrogen, [H][H] 104.1
Formed: O-H in water, O 118.6, C-H in CN(C)C(N)C(=O)OCC=O 89.8
ΔH = 213.6 - 208.4 = 5.2 kcal/mol

CN(C)C(N)C(=O)OCC1CC1 + hydrogen chloride, Cl → CN(CCl)C(N)C(=O)OCC1CC1 + hydrogen, [H][H]
Broken: C-H in CN(C)C(N)C(=O)OCC1CC1 92.8, Cl-H in hydrogen chloride, Cl 103.0
Formed: C-Cl in CN(CCl)C(N)C(=O)OCC1CC1 81.6, H-H in hydrogen, [H][H] 104.1
ΔH = 195.8 - 185.7 = 10.1 kcal/mol